Conformers, computed (gas phase, atoms numbered as in the SMILES, hydrogens last, ±0.1 kcal/mol)

**COC(=O)c1c(C(=O)OCC(F)(F)F)nnn1/C=N\OC(C)=O**

conformer: shape | energy above the lowest (kcal/mol)
1: C1-O2-C3-O4 -1°; O2-C3-C5-C6 -58°; C5-C6-C7-O8 166°; C6-C7-O9-C10 179°; C7-O9-C10-C11 -159° | 0.00
2: C1-O2-C3-O4 2°; O2-C3-C5-C6 56°; C5-C6-C7-O8 18°; C6-C7-O9-C10 -179°; C7-O9-C10-C11 -101° | 0.20
3: C1-O2-C3-O4 -2°; O2-C3-C5-C6 -58°; C5-C6-C7-O8 -14°; C6-C7-O9-C10 177°; C7-O9-C10-C11 -102° | 0.33
4: C1-O2-C3-O4 -2°; O2-C3-C5-C6 130°; C5-C6-C7-O8 154°; C6-C7-O9-C10 175°; C7-O9-C10-C11 -116° | 1.29
5: C1-O2-C3-O4 -3°; O2-C3-C5-C6 -55°; C5-C6-C7-O8 157°; C6-C7-O9-C10 176°; C7-O9-C10-C11 -104° | 1.59

**CC(C)(C)/C=C/[C@@H](O)c1ccco1**

1: C1-C2-C5-C6 -120°; C5-C6-C7-O8 126°; C6-C7-O8-H26 164°; C6-C7-C9-C10 12° | 0.00
2: C1-C2-C5-C6 0°; C5-C6-C7-O8 -131°; C6-C7-O8-H26 65°; C6-C7-C9-C10 108° | 0.03
3: C1-C2-C5-C6 0°; C5-C6-C7-O8 -1°; C6-C7-O8-H26 74°; C6-C7-C9-C10 -24° | 0.12
4: C1-C2-C5-C6 125°; C5-C6-C7-O8 122°; C6-C7-O8-H26 -47°; C6-C7-C9-C10 -109° | 0.12
5: C1-C2-C5-C6 120°; C5-C6-C7-O8 3°; C6-C7-O8-H26 69°; C6-C7-C9-C10 117° | 0.35

**CS/C(=C\c1ccc([N+](=O)[O-])cc1)C1CC1**

1: C1-S2-C3-C4 166°; C3-C4-C5-C6 -158°; C7-C8-N9-O10 179°; S2-C3-C14-C15 -78° | 0.00
2: C1-S2-C3-C4 -159°; C3-C4-C5-C6 150°; C7-C8-N9-O10 -1°; S2-C3-C14-C15 -160° | 0.11
3: C1-S2-C3-C4 163°; C3-C4-C5-C6 -156°; C7-C8-N9-O10 179°; S2-C3-C14-C15 86° | 0.15
4: C1-S2-C3-C4 36°; C3-C4-C5-C6 37°; C7-C8-N9-O10 180°; S2-C3-C14-C15 -82° | 0.69

**CS[C@H]1CC[C@@H](S(C)(=O)=O)CC1**

1: C1-S2-C3-C4 -68°; C5-C6-S7-C8 -67°; S2 on C3 equatorial; S7 on C6 axial | 0.00
2: C1-S2-C3-C4 67°; C5-C6-S7-C8 -166°; S2 on C3 equatorial; S7 on C6 axial | 0.44
3: C1-S2-C3-C4 169°; C5-C6-S7-C8 -170°; S2 on C3 equatorial; S7 on C6 axial | 0.58
4: C1-S2-C3-C4 170°; C5-C6-S7-C8 53°; S2 on C3 equatorial; S7 on C6 axial | 2.21
5: C1-S2-C3-C4 67°; C5-C6-S7-C8 57°; S2 on C3 equatorial; S7 on C6 axial | 2.23

**CS[C@H]1CC[C@H](S(C)(=O)=O)CC1**

1: C1-S2-C3-C4 69°; C5-C6-S7-C8 175°; S2 on C3 equatorial; S7 on C6 equatorial | 0.00
2: C1-S2-C3-C4 70°; C5-C6-S7-C8 64°; S2 on C3 equatorial; S7 on C6 equatorial | 0.08
3: C1-S2-C3-C4 68°; C5-C6-S7-C8 -64°; S2 on C3 equatorial; S7 on C6 equatorial | 0.45
4: C1-S2-C3-C4 -59°; C5-C6-S7-C8 176°; S2 on C3 equatorial; S7 on C6 equatorial | 0.74
5: C1-S2-C3-C4 -63°; C5-C6-S7-C8 -64°; S2 on C3 equatorial; S7 on C6 equatorial | 0.92

**N[C@@H](S)C(=O)NCC1CC1**

1: H11-N1-C2-S3 75°; N1-C2-S3-H14 154°; N1-C2-C4-O5 -164°; C2-C4-N6-C7 179°; C4-N6-C7-C8 97° | 0.00
2: H11-N1-C2-S3 -163°; N1-C2-S3-H14 50°; N1-C2-C4-O5 33°; C2-C4-N6-C7 179°; C4-N6-C7-C8 -87° | 1.27
3: H11-N1-C2-S3 45°; N1-C2-S3-H14 61°; N1-C2-C4-O5 156°; C2-C4-N6-C7 -172°; C4-N6-C7-C8 95° | 1.36
4: H11-N1-C2-S3 -164°; N1-C2-S3-H14 49°; N1-C2-C4-O5 35°; C2-C4-N6-C7 -178°; C4-N6-C7-C8 161° | 1.37
5: H11-N1-C2-S3 164°; N1-C2-S3-H14 59°; N1-C2-C4-O5 154°; C2-C4-N6-C7 -175°; C4-N6-C7-C8 97° | 1.81